Conformers of NC[C@H](CCF)Oc1ccccc1 (computed, gas phase, atoms numbered as in the SMILES, hydrogens last, machine-learned potential, ±0.004 eV)

conformer: shape | ΔE (eV)
1: H14-N1-C2-C3 64°; N1-C2-C3-C4 57°; C2-C3-C4-C5 174°; C3-C4-C5-F6 -63°; C2-C3-O7-C8 -80° | 0.000
2: H14-N1-C2-C3 -62°; N1-C2-C3-C4 -175°; C2-C3-C4-C5 82°; C3-C4-C5-F6 65°; C2-C3-O7-C8 -161° | 0.018
3: H14-N1-C2-C3 85°; N1-C2-C3-C4 -57°; C2-C3-C4-C5 -56°; C3-C4-C5-F6 76°; C2-C3-O7-C8 -159° | 0.022
4: H14-N1-C2-C3 63°; N1-C2-C3-C4 58°; C2-C3-C4-C5 176°; C3-C4-C5-F6 -60°; C2-C3-O7-C8 -77° | 0.025
5: H14-N1-C2-C3 -59°; N1-C2-C3-C4 -73°; C2-C3-C4-C5 174°; C3-C4-C5-F6 -65°; C2-C3-O7-C8 -81° | 0.050